# Electron affinities of radicals, calculated (gas phase, 298.15 K, machine-learned potential, ±0.4 kcal/mol)

radical: anion | electron affinity (kcal/mol)
- CC(C)(N)CC[NH]: CC(C)(N)CC[NH-] | 26.0
- CC(C)([NH])CCN: CC(C)([NH-])CCN | 27.7
- [NH]C(=O)N1CCC(C2CC2)CC1: [NH-]C(=O)N1CCC(C2CC2)CC1 | 60.3